Conformers of C#CCOCOCBr (computed, isolated molecules, atoms numbered as in the SMILES, hydrogens last, from a machine-learned potential, ±0.1 kcal/mol):

conformer: shape | ΔE (kcal/mol)
- 1: C2-C3-O4-C5 -92°; C3-O4-C5-O6 65°; O4-C5-O6-C7 63°; C5-O6-C7-Br8 74° | 0.00
- 2: C2-C3-O4-C5 179°; C3-O4-C5-O6 -69°; O4-C5-O6-C7 -64°; C5-O6-C7-Br8 -74° | 0.31
- 3: C2-C3-O4-C5 -57°; C3-O4-C5-O6 -62°; O4-C5-O6-C7 156°; C5-O6-C7-Br8 72° | 1.36
- 4: C2-C3-O4-C5 66°; C3-O4-C5-O6 70°; O4-C5-O6-C7 -172°; C5-O6-C7-Br8 75° | 1.58
- 5: C2-C3-O4-C5 -67°; C3-O4-C5-O6 168°; O4-C5-O6-C7 -65°; C5-O6-C7-Br8 -72° | 1.87